Deprotonation enthalpies, calculated (gas phase, 298.15 K, ±2 kJ/mol)

COC(=O)C(COC(C)=O)(OC)OC

ion formed,atom,deprotonation enthalpy (kJ/mol)
[CH2-]C(=O)OCC(OC)(OC)C(=O)OC,C,1525.6

COC(=O)CC(OC)(OC)C(=O)O

ion formed,atom,deprotonation enthalpy (kJ/mol)
COC(=O)CC(OC)(OC)C(=O)[O-],O,1407.9
COC(=O)[CH-]C(OC)(OC)C(=O)O,C,1444.2